Geometry and vibrations of NCOC(=O)[C@H]1C[C@H]1NC(=O)[C@H]1C[C@H]2NCNC[C@@H]2[C@H](CCO)S1, C15H26N4O4S, calculated (isolated molecules, Å, at the energy minimum)

Frequencies (harmonic, cm-1): 19, 30, 37, 49, 52, 71, 89, 105, 113, 125, 132, 143, 143, 175, 195, 200, 223, 235, 248, 257, 276, 281, 304, 311, 354, 372, 380, 400, 408, 447, 458, 468, 475, 493, 514, 528, 548, 591, 601, 641, 662, 694, 713, 739, 768, 795, 811, 828, 831, 860, 870, 886, 909, 922, 941, 946, 953, 967, 973, 988, 1018, 1028, 1042, 1062, 1067, 1068, 1072, 1081, 1087, 1099, 1123, 1133, 1134, 1143, 1152, 1170, 1179, 1186, 1192, 1215, 1236, 1250, 1254, 1260, 1268, 1276, 1286, 1300, 1307, 1314, 1320, 1326, 1340, 1341, 1363, 1371, 1381, 1384, 1395, 1398, 1406, 1412, 1426, 1446, 1454, 1473, 1476, 1482, 1493, 1494, 1503, 1513, 1513, 1528, 1555, 1699, 1751, 1764, 2932, 2973, 3009, 3020, 3030, 3039, 3050, 3057, 3065, 3069, 3084, 3092, 3098, 3101, 3109, 3136, 3164, 3167, 3206, 3264, 3483, 3500, 3507, 3579, 3672, 3862
Zero-point energy: 1123 kJ/mol
Entropy at 298.15 K (vibrations below 60 cm^-1 counted as 60): 686.8 J/(mol K)
Rotational constants (GHz): 0.297, 0.160, 0.126

50
NCOC(=O)[C@H]1C[C@H]1NC(=O)[C@H]1C[C@H]2NCNC[C@@H]2[C@H](CCO)S1
C 0.39 0.42 0.96
H 0.62 1.38 -2.46
H 0.73 0.78 -0.01
C -1.82 -1.56 0.22
N 2.68 -1.19 -0.43
H -1.66 -1.87 2.37
H -3.50 -4.89 0.40
N -1.27 2.16 0.86
C -1.94 -0.04 0.08
O 2.53 1.57 -1.72
H -1.55 0.22 -0.91
H -3.31 -1.70 1.78
H 0.78 4.08 -1.72
H -1.43 0.45 2.11
H -1.53 -4.11 1.28
C -2.68 2.55 1.00
C -1.09 0.73 1.09
H -2.39 -2.02 -0.58
C -2.49 -3.63 1.51
H -3.22 2.18 -0.90
C 0.77 -1.05 1.08
H 5.76 0.24 -0.25
H -0.71 2.68 1.52
H 4.12 1.00 0.05
O 2.82 0.53 -3.69
C 3.16 0.72 -2.54
H 0.60 -1.42 2.09
C -3.39 0.45 0.15
H -3.07 2.29 1.99
C 4.31 0.03 -1.91
H 1.97 -1.32 -1.13
H 0.05 2.87 -0.81
H -3.98 -0.03 -0.63
N 0.86 3.15 -1.35
H 5.06 -0.25 -2.64
H -2.75 3.63 0.87
H -3.83 0.17 1.11
H 1.61 2.63 -3.23
O -3.46 -3.94 0.51
C 2.28 -1.13 0.87
O 3.05 -1.03 1.81
C 4.04 -1.00 -0.83
S -0.11 -2.10 -0.11
N -3.51 1.90 0.02
H 0.95 0.97 1.72
C 1.33 2.19 -2.28
H 4.64 -1.89 -0.86
C -2.33 -2.13 1.55
H -2.82 -3.99 2.49
C 4.71 0.28 -0.49